## Calculated reaction thermochemistry (gas phase, 298.15 K, from a machine-learned potential, ±3 kJ/mol)

reaction: reaction enthalpy (kJ/mol)
NC(F)NC(=O)c1ccccc1 + methane, C = toluene, Cc1ccccc1 + NC(F)NC=O: 37
NC(F)NC(=O)c1ccccc1 + chlorine, ClCl = NC(F)NC(=O)c1cccc(Cl)c1 + hydrogen chloride, Cl: -121
NC(F)NC(=O)c1ccccc1 + chlorine, ClCl = NC(F)NC(=O)c1ccc(Cl)cc1 + hydrogen chloride, Cl: -122
NC(F)NC(=O)c1ccccc1 + nitric acid, O[N+](=O)[O-] = NC(F)NC(=O)c1cccc([N+](=O)[O-])c1 + water, O: -124
NC(F)NC(=O)c1ccccc1 + chlorine, ClCl = NC(F)(Cl)NC(=O)c1ccccc1 + hydrogen chloride, Cl: -123
NC(F)NC(=O)c1ccccc1 + water, O = NC(N)F + benzoic acid, O=C(O)c1ccccc1: 1
NC(F)NC(=O)c1ccccc1 + nitric acid, O[N+](=O)[O-] = NC(F)NC(=O)c1ccccc1[N+](=O)[O-] + water, O: -103
NC(NC(=O)c1ccccc1)C(=O)O = NCNC(=O)c1ccccc1 + carbon dioxide, O=C=O: -16
NC(NC(=O)c1ccccc1)C(=O)O + methylamine, CN = CNC(=O)C(N)NC(=O)c1ccccc1 + water, O: -44
NC(NC(=O)c1ccccc1)C(=O)O + nitric acid, O[N+](=O)[O-] = NC(NC(=O)c1cccc([N+](=O)[O-])c1)C(=O)O + water, O: -112
NC(NC(=O)c1ccccc1)C(=O)O + water, O = NC(N)C(=O)O + benzoic acid, O=C(O)c1ccccc1: 26
NC(NC(=O)c1ccccc1)C(=O)O + chlorine, ClCl = NC(NC(=O)c1cccc(Cl)c1)C(=O)O + hydrogen chloride, Cl: -120
NC(NC(=O)c1ccccc1)C(=O)O + methane, C = toluene, Cc1ccccc1 + NC(NC=O)C(=O)O: 40
NC(NC(=O)c1ccccc1)C(=O)O + methanol, CO = COC(=O)C(N)NC(=O)c1ccccc1 + water, O: -11
NC(NC(=O)c1ccccc1)C(=O)O + chlorine, ClCl = NC(NC(=O)c1ccccc1Cl)C(=O)O + hydrogen chloride, Cl: -110
NC(NC(=O)c1ccccc1)C1CC1 + methane, C = methylcyclopropane, CC1CC1 + NCNC(=O)c1ccccc1: 28
NC(NC(=O)c1ccccc1)C1CC1 + hydrogen, [H][H] = CCCC(N)NC(=O)c1ccccc1: -148
NC(NC(=O)c1ccccc1)C1CC1 + chlorine, ClCl = NC(NC(=O)c1ccccc1)C1CC1Cl + hydrogen chloride, Cl: -118
NC(NC(=O)c1ccccc1)C1CC1 + water, O = NC(N)C1CC1 + benzoic acid, O=C(O)c1ccccc1: 22
NC(NC(=O)c1ccccc1)C1CC1 + chlorine, ClCl = NC(NC(=O)c1cccc(Cl)c1)C1CC1 + hydrogen chloride, Cl: -121
NC(NC(=O)c1ccccc1)C1CC1 + nitric acid, O[N+](=O)[O-] = NC(NC(=O)c1ccc([N+](=O)[O-])cc1)C1CC1 + water, O: -124
NC(NC(=O)c1ccccc1)C1CC1 + chlorine, ClCl = NC(NC(=O)c1ccc(Cl)cc1)C1CC1 + hydrogen chloride, Cl: -121
NC(NC(=O)c1ccccc1)C1CC1 + methane, C = toluene, Cc1ccccc1 + NC(NC=O)C1CC1: 37
NC(O)NC(=O)c1ccccc1 + methane, C = toluene, Cc1ccccc1 + NC(O)NC=O: 38
NC(O)NC(=O)c1ccccc1 + chlorine, ClCl = NC(O)NC(=O)c1ccccc1Cl + hydrogen chloride, Cl: -112
NC(O)NC(=O)c1ccccc1 + chlorine, ClCl = NC(O)(Cl)NC(=O)c1ccccc1 + hydrogen chloride, Cl: -136
NC(O)NC(=O)c1ccccc1 + water, O = NC(N)O + benzoic acid, O=C(O)c1ccccc1: 19
NC(O)NC(=O)c1ccccc1 + nitric acid, O[N+](=O)[O-] = NC(O)NC(=O)c1ccc([N+](=O)[O-])cc1 + water, O: -122
NC(O)NC(=O)c1ccccc1 + nitric acid, O[N+](=O)[O-] = NC(O)NC(=O)c1cccc([N+](=O)[O-])c1 + water, O: -123
NC(O)NC(=O)c1ccccc1 = NC(=O)NC(=O)c1ccccc1 + hydrogen, [H][H]: -11
NC(O)NC(=O)c1ccccc1 + chlorine, ClCl = NC(O)NC(=O)c1cccc(Cl)c1 + hydrogen chloride, Cl: -121
NC(S)NC(=O)c1ccccc1 + nitric acid, O[N+](=O)[O-] = NC(S)NC(=O)c1cccc([N+](=O)[O-])c1 + water, O: -124
NC(S)NC(=O)c1ccccc1 + chlorine, ClCl = NC(S)NC(=O)c1cccc(Cl)c1 + hydrogen chloride, Cl: -121
NC(S)NC(=O)c1ccccc1 + chlorine, ClCl = NC(S)(Cl)NC(=O)c1ccccc1 + hydrogen chloride, Cl: -122
NC(S)NC(=O)c1ccccc1 + methane, C = toluene, Cc1ccccc1 + NC(S)NC=O: 38
NC(S)NC(=O)c1ccccc1 + nitric acid, O[N+](=O)[O-] = NC(S)NC(=O)c1ccc([N+](=O)[O-])cc1 + water, O: -122
NC(S)NC(=O)c1ccccc1 + water, O = NC(N)S + benzoic acid, O=C(O)c1ccccc1: 12
NC(S)NC(=O)c1ccccc1 + chlorine, ClCl = NC(S)NC(=O)c1ccccc1Cl + hydrogen chloride, Cl: -111
NCC(Br)NC(=O)c1ccccc1 + chlorine, ClCl = NCC(Cl)(Br)NC(=O)c1ccccc1 + hydrogen chloride, Cl: -95
NCC(Br)NC(=O)c1ccccc1 + nitric acid, O[N+](=O)[O-] = NCC(Br)NC(=O)c1cccc([N+](=O)[O-])c1 + water, O: -126
NCC(Br)NC(=O)c1ccccc1 + nitric acid, O[N+](=O)[O-] = NCC(Br)NC(=O)c1ccccc1[N+](=O)[O-] + water, O: -92
NCC(Br)NC(=O)c1ccccc1 + water, O = NCC(N)Br + benzoic acid, O=C(O)c1ccccc1: 8
NCC(Br)NC(=O)c1ccccc1 + methane, C = CC(Br)NC(=O)c1ccccc1 + methylamine, CN: 34
NCC(Br)NC(=O)c1ccccc1 = NC=CNC(=O)c1ccccc1 + hydrogen bromide, Br: 59
NCC(Br)NC(=O)c1ccccc1 + ammonia, N = NCC(N)NC(=O)c1ccccc1 + hydrogen bromide, Br: 11
NCC(Br)NC(=O)c1ccccc1 + hydrogen chloride, Cl = NCC(Cl)NC(=O)c1ccccc1 + hydrogen bromide, Br: 9